**Reaction enthalpies from bond strengths (computed, gas phase, 298.15 K, bond dissociation enthalpies in kcal/mol, ±0.6 kcal/mol)**

NCCOc1nnco1 + methane, C → methylamine, CN + CCOc1nnco1: ΔH 4.6 kcal/mol
  broken: N-C in NCCOc1nnco1 87.2, C-H in methane, C 104.7
  formed: N-C in methylamine, CN 84.2, C-H in CCOc1nnco1 103.1

CC(=O)C(C)(C)CCc1ccccc1 + ammonia, N → CC(C)(CCc1ccccc1)C(N)=O + methane, C: ΔH -12.0 kcal/mol
  broken: C-C in CC(=O)C(C)(C)CCc1ccccc1 83.0, N-H in ammonia, N 107.2
  formed: C-N in CC(C)(CCc1ccccc1)C(N)=O 97.5, C-H in methane, C 104.7

C#CN1CC(C(F)(F)F)CC1=O + hydrogen sulfide, S → O=C1CC(C(F)(F)F)CN1S + acetylene, C#C: ΔH 9.7 kcal/mol
  broken: N-C in C#CN1CC(C(F)(F)F)CC1=O 123.1, S-H in hydrogen sulfide, S 90.9
  formed: N-S in O=C1CC(C(F)(F)F)CN1S 71.1, C-H in acetylene, C#C 133.2